Calculated geometry and vibrations (isolated molecules, Å, at the energy minimum):

O[C@H](C1CCCCC1)[C@]12CCC[C@H]1CCCCN2, C16H29NO

47
C16H29NO
C 2.067 0.537 1.877
C -0.800 0.298 -2.925
H -1.966 -1.901 -1.066
H 0.519 -3.155 -1.075
H 0.032 -0.768 3.118
H 0.955 2.640 4.398
C -2.344 -0.066 -0.286
C 0.687 0.186 1.316
H 2.385 0.018 -1.661
H -2.565 1.407 -3.435
H 1.506 -2.131 -3.531
H -1.294 -0.227 2.113
H 3.020 2.019 3.128
H 2.418 -0.304 2.485
H 1.769 2.652 2.073
H 2.482 -2.270 -2.087
H 1.806 0.211 -3.302
N -1.503 -1.251 -0.445
H -0.472 -2.319 1.132
H 2.778 0.654 1.055
C 0.331 -2.289 -1.705
H 0.370 1.038 0.705
C 0.772 -1.073 0.423
O 0.493 -2.248 1.163
H -1.674 2.058 -2.076
C 1.601 -0.288 -2.355
H -3.788 1.133 -1.316
H 1.320 0.929 4.545
H -3.462 -0.411 -2.076
H -0.474 -2.551 -2.396
H -0.296 0.811 -3.747
C 2.030 1.808 2.719
H 0.294 1.050 -1.257
C -2.985 0.438 -1.574
H -1.120 -0.670 -3.323
C 1.003 1.704 3.840
H -1.748 0.728 0.166
C -0.108 -1.079 -0.860
C -2.021 1.125 -2.531
H -3.131 -0.308 0.431
H 1.812 -1.177 0.103
C 1.573 -1.826 -2.488
C 0.224 0.106 -1.801
H -0.737 2.152 2.657
C -0.371 1.336 3.290
H -1.086 1.225 4.106
C -0.303 0.048 2.475

Frequencies (harmonic, cm-1): 39, 53, 66, 76, 124, 131, 182, 194, 222, 250, 271, 279, 285, 297, 328, 338, 368, 394, 422, 434, 445, 468, 504, 518, 552, 563, 632, 686, 708, 733, 783, 799, 802, 809, 827, 846, 861, 870, 883, 898, 908, 915, 928, 942, 971, 972, 993, 1019, 1030, 1043, 1055, 1063, 1073, 1084, 1092, 1100, 1112, 1116, 1123, 1131, 1149, 1171, 1187, 1206, 1221, 1231, 1238, 1258, 1262, 1274, 1283, 1289, 1292, 1296, 1300, 1318, 1329, 1331, 1334, 1341, 1348, 1357, 1372, 1375, 1385, 1387, 1389, 1392, 1394, 1401, 1404, 1408, 1445, 1480, 1487, 1487, 1490, 1492, 1494, 1498, 1499, 1504, 1506, 1513, 1518, 1524, 3006, 3007, 3010, 3011, 3012, 3015, 3019, 3020, 3031, 3038, 3045, 3046, 3052, 3055, 3058, 3059, 3064, 3067, 3069, 3070, 3071, 3076, 3089, 3092, 3097, 3108, 3125, 3530, 3699
Zero-point energy: 1149 kJ/mol
Entropy at 298.15 K (vibrations below 60 cm^-1 counted as 60): 539.6 J/(mol K)
Rotational constants (GHz): 0.614, 0.310, 0.269

O[C@H](C1CCCCC1)[C@]12CCC[C@@H]1CCCCN2, C16H29NO

47
C16H29NO
H -2.510 0.870 1.113
C -1.631 -0.721 -2.998
H -2.196 0.085 -1.084
H -2.609 1.403 3.691
C 1.434 -2.329 -1.454
H -0.607 -2.600 -3.492
N 0.869 1.012 -1.253
H 0.937 -2.894 -0.663
C -0.032 -0.143 -1.175
H -1.749 2.811 4.292
H 4.129 -0.113 -1.211
H 3.568 -2.390 -1.155
C 2.260 0.821 -0.848
C -0.180 -0.540 0.307
H -2.688 -0.928 -3.159
H 0.498 1.247 1.223
C -1.403 0.228 -1.812
C -0.481 1.136 3.786
H 0.748 -1.036 0.611
H 2.716 -1.646 0.166
O -1.234 -1.504 0.364
H -1.326 -2.545 -1.873
H -1.270 -0.616 2.860
C -0.382 0.604 1.310
H -0.505 0.698 4.785
C 3.085 -0.321 -1.459
H -0.840 3.252 2.034
H 0.419 1.756 3.730
H -1.552 1.943 0.097
C 2.744 -1.712 -0.925
C 0.453 -1.337 -2.059
H 0.955 -0.856 -2.907
C -1.606 1.486 1.083
H 0.493 -0.579 2.897
H 0.854 1.350 -2.208
H 1.674 -3.053 -2.235
H -1.237 -0.286 -3.920
H -1.409 1.278 -2.104
H 2.763 1.765 -1.063
H 3.021 -0.293 -2.550
C -0.397 0.036 2.733
C -1.708 2.009 3.554
C -0.815 -1.957 -2.636
C -1.699 2.582 2.142
H 2.290 0.705 0.240
H -1.251 -1.864 1.252
H -2.592 3.186 1.973

Frequencies (harmonic, cm-1): 43, 69, 95, 116, 137, 146, 180, 190, 230, 234, 260, 271, 286, 296, 320, 331, 361, 362, 392, 426, 442, 446, 487, 500, 514, 556, 590, 640, 691, 716, 764, 791, 796, 803, 812, 854, 863, 880, 892, 912, 916, 924, 935, 950, 964, 974, 1003, 1018, 1029, 1042, 1055, 1058, 1073, 1074, 1094, 1108, 1120, 1127, 1131, 1135, 1148, 1171, 1178, 1197, 1215, 1221, 1253, 1259, 1267, 1270, 1284, 1289, 1292, 1305, 1316, 1322, 1332, 1342, 1343, 1352, 1362, 1366, 1373, 1374, 1380, 1387, 1387, 1391, 1394, 1397, 1411, 1423, 1433, 1482, 1487, 1488, 1490, 1491, 1493, 1495, 1498, 1499, 1509, 1510, 1515, 1519, 2988, 2991, 3012, 3013, 3016, 3019, 3019, 3020, 3023, 3024, 3030, 3031, 3036, 3050, 3052, 3060, 3065, 3066, 3070, 3071, 3072, 3077, 3079, 3092, 3108, 3113, 3140, 3509, 3845
Zero-point energy: 1149 kJ/mol
Entropy at 298.15 K (vibrations below 60 cm^-1 counted as 60): 534.7 J/(mol K)
Rotational constants (GHz): 0.672, 0.298, 0.262

O[C@H](C1CCCCC1)[C@@]12CCC[C@@H]1CCCCN2, C16H29NO

47
C16H29NO
H -1.452 1.575 -1.261
H 0.534 1.028 -1.889
H 2.757 0.171 -1.193
H 4.624 1.722 -0.787
C 2.641 1.219 -1.484
H -1.618 -1.924 1.799
H -1.822 -3.998 0.738
H -0.494 -4.627 -0.215
C -1.373 -0.543 -0.778
C 3.200 2.045 0.814
C 3.598 2.070 -0.657
H -2.836 0.678 -1.852
H -2.333 -3.782 -1.629
H 3.303 1.032 1.210
H -0.204 2.178 0.265
H 1.676 3.539 0.628
H 0.566 -0.568 2.468
H -1.362 1.309 1.918
C -1.874 0.507 1.389
H 3.865 2.684 1.397
H 1.081 2.675 -1.674
C -0.835 -0.396 0.676
H 3.562 3.102 -1.021
C -1.018 -3.707 0.053
N -0.714 -1.648 1.442
C -0.062 -2.793 0.806
H 2.895 1.276 -2.543
O 0.968 0.244 2.121
H -0.547 -0.658 -1.486
C -2.137 0.765 -1.020
H 0.712 -2.423 0.131
H -2.409 -0.062 2.150
H 1.265 -0.427 0.202
C 1.190 1.657 -1.287
H 0.451 -3.368 1.579
C -2.314 -1.739 -0.973
C 0.756 1.664 0.188
C 0.590 0.239 0.756
H -3.065 2.097 0.450
H -0.830 -2.942 -1.943
H -2.925 -1.528 -1.853
C 1.758 2.508 0.989
C -1.618 -3.080 -1.196
H 1.483 2.506 2.040
C -2.836 1.041 0.314
H -3.783 0.501 0.353
H -3.012 -1.817 -0.133

Frequencies (harmonic, cm-1): 31, 74, 82, 108, 114, 152, 176, 206, 224, 236, 275, 283, 311, 332, 345, 365, 395, 412, 425, 438, 464, 478, 519, 535, 581, 585, 628, 651, 697, 743, 782, 795, 812, 820, 837, 838, 857, 874, 880, 888, 892, 922, 935, 941, 967, 980, 991, 1016, 1037, 1042, 1054, 1057, 1066, 1073, 1088, 1100, 1112, 1116, 1133, 1135, 1141, 1163, 1176, 1184, 1202, 1220, 1239, 1253, 1267, 1274, 1278, 1299, 1303, 1306, 1316, 1326, 1330, 1336, 1345, 1353, 1358, 1360, 1367, 1373, 1384, 1385, 1390, 1391, 1392, 1397, 1400, 1408, 1457, 1477, 1484, 1489, 1490, 1493, 1495, 1499, 1500, 1503, 1507, 1512, 1512, 1524, 2975, 3007, 3011, 3011, 3012, 3015, 3019, 3025, 3032, 3035, 3036, 3046, 3049, 3055, 3060, 3062, 3067, 3067, 3068, 3072, 3082, 3084, 3090, 3091, 3110, 3118, 3121, 3540, 3640
Zero-point energy: 1151 kJ/mol
Entropy at 298.15 K (vibrations below 60 cm^-1 counted as 60): 528.6 J/(mol K)
Rotational constants (GHz): 0.675, 0.293, 0.276

O[C@H](C1CCCCC1)[C@]12CCCSC[C@@H]1CCC2, C16H28OS

46
C16H28OS
H -2.125 2.237 -0.952
H -2.151 -2.000 1.781
C -1.568 2.339 -0.016
H -1.406 -3.540 2.225
C -0.701 -0.023 -0.285
H 1.026 -0.069 2.353
H -1.716 -0.143 0.126
H 0.571 -2.352 3.119
H 0.004 5.369 -0.619
C 0.976 3.460 -0.930
H -0.789 -1.462 3.799
S -0.162 -3.281 -2.081
H -2.134 4.406 0.257
C 1.651 -1.037 0.099
C -1.133 -3.068 -0.549
C 0.096 -0.535 2.026
C -1.196 -2.518 1.912
H -2.000 -2.460 -0.814
H -0.686 -1.174 -1.907
O -0.756 -0.237 -1.685
C -0.269 4.335 -0.836
H 0.489 -3.104 0.805
H -0.777 4.335 -1.806
C -0.314 1.466 -0.101
C -1.224 3.804 0.227
H -0.750 3.898 1.210
H 3.078 -1.553 -1.387
H 0.082 1.937 -2.159
H 0.223 1.578 0.845
C 1.989 -1.584 -1.289
H 1.583 -0.932 -2.062
H 2.187 -1.638 0.843
H 1.815 -3.697 -0.761
H 1.501 1.396 -1.296
H -2.218 1.972 0.783
H -1.498 -4.050 -0.253
C 1.563 -3.022 -1.580
H 2.063 -0.029 0.176
C -0.380 -2.465 0.620
H -0.690 0.216 2.127
H 2.101 -3.383 -2.457
H 1.636 3.827 -1.718
C 0.180 -1.003 0.535
H 1.535 3.527 0.009
C -0.302 -1.745 2.868
C 0.602 2.006 -1.203

Frequencies (harmonic, cm-1): 31, 51, 79, 114, 138, 149, 174, 200, 210, 233, 250, 265, 290, 315, 323, 345, 356, 368, 401, 406, 442, 452, 488, 494, 518, 531, 565, 633, 653, 686, 738, 763, 800, 804, 818, 847, 859, 877, 885, 895, 905, 916, 918, 942, 952, 968, 994, 1008, 1032, 1041, 1050, 1055, 1068, 1071, 1084, 1096, 1104, 1119, 1123, 1127, 1156, 1170, 1177, 1183, 1209, 1223, 1240, 1257, 1265, 1277, 1285, 1290, 1297, 1302, 1311, 1326, 1328, 1333, 1341, 1347, 1360, 1368, 1372, 1376, 1382, 1386, 1389, 1392, 1401, 1402, 1409, 1426, 1469, 1483, 1488, 1490, 1491, 1492, 1495, 1496, 1502, 1502, 1512, 1515, 2932, 2999, 3009, 3010, 3012, 3016, 3020, 3024, 3028, 3032, 3040, 3044, 3045, 3051, 3052, 3059, 3065, 3069, 3070, 3076, 3090, 3091, 3094, 3096, 3099, 3105, 3106, 3668
Zero-point energy: 1106 kJ/mol
Entropy at 298.15 K (vibrations below 60 cm^-1 counted as 60): 541.1 J/(mol K)
Rotational constants (GHz): 0.614, 0.261, 0.225

O[C@H](C1CCCCC1)[C@@]12CCCSC[C@H]1CCC2, C16H28OS

46
C16H28OS
H 1.731 -2.871 -2.652
C -2.191 2.521 1.898
H -3.793 1.643 -0.211
C 0.200 0.603 -0.552
H 0.584 -2.841 -0.365
H 2.518 -1.938 -0.544
H -2.397 -0.305 -0.831
H -0.041 0.489 -1.612
H 1.892 0.940 1.913
C -1.085 1.135 0.123
C 0.973 -0.939 1.392
H 3.567 0.710 0.334
H 0.728 -2.512 -4.045
H -0.862 -1.254 -2.534
H -0.698 1.030 2.258
H -0.068 2.471 1.486
H -2.373 3.336 1.190
C -0.237 -2.073 -2.172
H 0.061 -0.716 1.941
H -3.246 0.819 2.673
S 1.811 -0.573 -3.359
H -0.926 -2.006 -0.156
H -4.384 0.190 0.577
C -0.914 1.785 1.500
H -4.302 2.124 2.158
H 2.949 0.755 -1.824
C 1.005 -2.160 -3.051
O 1.212 1.615 -0.444
C -3.551 0.893 0.548
H -2.067 2.978 2.881
H 0.879 2.399 -0.886
H 3.989 -0.910 0.871
C 2.180 -0.104 1.803
C -2.269 0.169 0.145
H 3.817 -0.759 -2.068
H -1.387 1.957 -0.545
C 0.830 -0.746 -0.129
H 2.610 -0.436 2.747
C 3.154 -0.255 0.621
H -0.818 -2.989 -2.315
H 1.195 -1.997 1.566
C 2.329 -0.860 -0.544
C -3.392 1.581 1.900
H -2.077 -0.628 0.869
C 0.031 -1.949 -0.675
C 2.833 -0.324 -1.882

Frequencies (harmonic, cm-1): 38, 73, 87, 102, 136, 149, 179, 186, 206, 230, 241, 258, 262, 275, 312, 326, 335, 347, 372, 409, 420, 448, 465, 491, 502, 550, 577, 627, 654, 682, 731, 764, 792, 806, 810, 821, 842, 860, 865, 897, 904, 910, 919, 938, 944, 976, 997, 1016, 1028, 1048, 1052, 1060, 1062, 1079, 1082, 1095, 1098, 1119, 1126, 1130, 1146, 1172, 1180, 1200, 1211, 1228, 1240, 1263, 1266, 1271, 1286, 1287, 1296, 1303, 1317, 1322, 1329, 1332, 1344, 1351, 1354, 1359, 1362, 1373, 1383, 1386, 1389, 1392, 1394, 1407, 1410, 1460, 1465, 1477, 1483, 1490, 1491, 1491, 1493, 1496, 1500, 1505, 1514, 1519, 2934, 3007, 3013, 3014, 3016, 3019, 3020, 3022, 3024, 3038, 3042, 3045, 3052, 3054, 3068, 3069, 3071, 3073, 3074, 3079, 3095, 3098, 3101, 3102, 3120, 3126, 3128, 3824
Zero-point energy: 1106 kJ/mol
Entropy at 298.15 K (vibrations below 60 cm^-1 counted as 60): 544.7 J/(mol K)
Rotational constants (GHz): 0.624, 0.273, 0.235

O[C@H](C1CCCCC1)[C@@]12CCCSC[C@@H]1CCC2, C16H28OS

46
C16H28OS
H 1.984 1.331 -1.586
H -1.459 1.808 0.312
H 3.274 -2.496 1.253
H -1.250 -0.214 -1.104
H 0.370 0.172 3.827
H 2.783 -0.225 0.826
C -0.552 0.617 -1.249
H 1.142 -0.640 -1.044
C 1.175 0.619 3.243
H -1.370 1.080 -4.598
H 1.590 1.428 3.842
H 1.301 1.888 1.498
C -1.221 1.894 -0.747
H -0.274 -4.384 0.482
H -3.230 1.410 -1.339
H -1.729 -2.398 0.122
O 1.724 1.290 -0.665
H 2.096 -1.340 3.494
C -0.691 -2.272 0.438
H -2.939 3.131 -1.165
H 3.237 -0.080 3.052
H -0.538 -1.257 2.327
C 2.020 -0.767 1.390
H -1.574 3.133 -3.229
C -0.288 -3.542 1.173
H -1.441 -0.369 1.127
C -2.238 2.287 -3.026
C 0.642 1.121 1.901
H -0.355 1.550 1.993
C 0.675 -0.109 0.972
H -3.168 2.475 -3.564
C 2.224 -0.447 2.884
C -0.300 0.719 -2.757
H 0.162 -0.204 -3.118
C -0.553 -0.987 1.269
H -2.276 0.170 -3.400
S 1.305 -3.448 2.036
H 0.405 1.534 -2.954
H -1.012 -3.767 1.957
C 2.232 -2.244 1.050
C -2.497 2.201 -1.527
H -0.516 2.724 -0.845
H 2.071 -2.447 -0.009
H -0.113 -2.201 -0.483
C -1.582 1.007 -3.530
C 0.753 0.249 -0.529

Frequencies (harmonic, cm-1): 42, 53, 64, 92, 117, 145, 154, 176, 197, 220, 231, 258, 264, 282, 286, 297, 318, 341, 358, 391, 439, 453, 479, 489, 513, 584, 610, 623, 674, 698, 724, 740, 788, 798, 811, 820, 846, 854, 865, 876, 892, 910, 936, 943, 957, 978, 998, 1010, 1025, 1028, 1050, 1057, 1066, 1076, 1090, 1095, 1107, 1113, 1116, 1125, 1139, 1177, 1192, 1201, 1215, 1226, 1243, 1245, 1266, 1274, 1280, 1294, 1295, 1303, 1307, 1324, 1326, 1331, 1336, 1342, 1352, 1358, 1361, 1374, 1374, 1388, 1390, 1392, 1395, 1402, 1414, 1432, 1459, 1485, 1488, 1490, 1491, 1493, 1496, 1498, 1501, 1506, 1511, 1522, 2963, 2997, 3011, 3017, 3021, 3022, 3032, 3033, 3039, 3040, 3048, 3049, 3051, 3052, 3059, 3066, 3072, 3074, 3077, 3079, 3081, 3091, 3092, 3102, 3104, 3110, 3124, 3855
Zero-point energy: 1105 kJ/mol
Entropy at 298.15 K (vibrations below 60 cm^-1 counted as 60): 555.3 J/(mol K)
Rotational constants (GHz): 0.677, 0.239, 0.212